# Bond strengths (calculated, gas phase, 298.15 K, machine-learned potential, ±0.5 kcal/mol)

## CN(C)c1ccc(C#N)cc1Br

| bond | radicals formed | bond dissociation enthalpy (kcal/mol) |
| --- | --- | --- |
| C-N | methyl radical ([CH3]) + C[N]c1ccc(C#N)cc1Br | 70.1 |
| C-N | C[N]C + N#Cc1cc[c]c(Br)c1 | 95.4 |
| C-C | CN(C)c1cc[c]cc1Br + [C]#N | 134.2 |
| C-Br | CN(C)c1[c]cc(C#N)cc1 + bromine atom ([Br]) | 77.2 |
| C-H | [CH2]N(C)c1ccc(C#N)cc1Br + hydrogen atom ([H]) | 91.9 |
| C-H | CN(C)c1[c]cc(C#N)cc1Br + hydrogen atom ([H]) | 112.5 |
| C-H | CN(C)c1c[c]c(C#N)cc1Br + hydrogen atom ([H]) | 114.3 |
| C-H | CN(C)c1ccc(C#N)[c]c1Br + hydrogen atom ([H]) | 114.9 |

## CN(C)c1ccc(C=O)c(F)c1

| bond | radicals formed | bond dissociation enthalpy (kcal/mol) |
| --- | --- | --- |
| C-N | methyl radical ([CH3]) + C[N]c1ccc(C=O)c(F)c1 | 72.6 |
| C-N | C[N]C + O=Cc1cc[c]cc1F | 97.8 |
| C-C | CN(C)c1cc[c]c(F)c1 + formyl radical ([CH]=O) | 103.2 |
| C-F | CN(C)c1c[c]c(C=O)cc1 + fluorine atom ([F]) | 125.7 |
| C-H | [CH2]N(C)c1ccc(C=O)c(F)c1 + hydrogen atom ([H]) | 90.5 |
| C-H | CN(C)c1[c]cc(C=O)c(F)c1 + hydrogen atom ([H]) | 112.2 |
| C-H | CN(C)c1c[c]c(C=O)c(F)c1 + hydrogen atom ([H]) | 114.8 |
| C-H | CN(C)c1ccc([C]=O)c(F)c1 + hydrogen atom ([H]) | 91.3 |
| C-H | CN(C)c1[c]c(F)c(C=O)cc1 + hydrogen atom ([H]) | 114.4 |

## CN(C)c1ccc(CN)cc1C1CC1

| bond | radicals formed | bond dissociation enthalpy (kcal/mol) |
| --- | --- | --- |
| C-N | methyl radical ([CH3]) + C[N]c1ccc(CN)cc1C1CC1 | 66.1 |
| C-N | C[N]C + NCc1cc[c]c(C2CC2)c1 | 91.2 |
| C-C | CN(C)c1cc[c]cc1C1CC1 + [CH2]N | 94.5 |
| C-N | [CH2]c1ccc(N(C)C)c(C2CC2)c1 + amino radical ([NH2]) | 71.5 |
| C-C | CN(C)c1[c]cc(CN)cc1 + [CH]1CC1 | 108.4 |
| C-H | [CH2]N(C)c1ccc(CN)cc1C1CC1 + hydrogen atom ([H]) | 90.8 |
| C-H | CN(C)c1[c]cc(CN)cc1C1CC1 + hydrogen atom ([H]) | 111.3 |
| C-H | CN(C)c1c[c]c(CN)cc1C1CC1 + hydrogen atom ([H]) | 111.2 |
| C-H | CN(C)c1ccc([CH]N)cc1C1CC1 + hydrogen atom ([H]) | 79.6 |
| N-H | CN(C)c1ccc(C[NH])cc1C1CC1 + hydrogen atom ([H]) | 100.2 |
| C-H | CN(C)c1ccc(CN)[c]c1C1CC1 + hydrogen atom ([H]) | 109.8 |
| C-H | CN(C)c1ccc(CN)cc1[C]1CC1 + hydrogen atom ([H]) | 95.6 |
| C-H | CN(C)c1ccc(CN)cc1C1[CH]C1 + hydrogen atom ([H]) | 106.7 |